Computed effects of one substituent (isolated molecules, 298.15 K, ±2 kJ/mol)

Bond dissociation enthalpy

{"substituent": "formyl", "molecule": "O=CCCc1cccc(CO)c1", "product": "O=CCCc1[c]ccc(CO)c1 + [H]", "bond_dissociation_enthalpy_kj_per_mol": 470}
{"substituent": "carboxy", "molecule": "O=C(O)CCc1cccc(CO)c1", "product": "O=C(O)CCc1[c]ccc(CO)c1 + [H]", "bond_dissociation_enthalpy_kj_per_mol": 471}
{"substituent": "hydroxymethyl", "molecule": "OCCCc1cccc(CO)c1", "product": "OCCCc1[c]ccc(CO)c1 + [H]", "bond_dissociation_enthalpy_kj_per_mol": 471}
{"substituent": "nitro", "molecule": "O=[N+]([O-])CCc1cccc(CO)c1", "product": "O=[N+]([O-])CCc1[c]ccc(CO)c1 + [H]", "bond_dissociation_enthalpy_kj_per_mol": 471}
{"substituent": "amino", "molecule": "NCCc1cccc(CO)c1", "product": "NCCc1[c]ccc(CO)c1 + [H]", "bond_dissociation_enthalpy_kj_per_mol": 471}
{"substituent": "dimethylamino", "molecule": "CN(C)CCc1cccc(CO)c1", "product": "CN(C)CCc1[c]ccc(CO)c1 + [H]", "bond_dissociation_enthalpy_kj_per_mol": 472}
{"substituent": "chloro", "molecule": "OCc1cccc(CCCl)c1", "product": "OCc1cc[c]c(CCCl)c1 + [H]", "bond_dissociation_enthalpy_kj_per_mol": 472}
{"substituent": "methylthio", "molecule": "CSCCc1cccc(CO)c1", "product": "CSCCc1[c]ccc(CO)c1 + [H]", "bond_dissociation_enthalpy_kj_per_mol": 473}

Deprotonation enthalpy

{"substituent": "hydroxymethyl", "molecule": "CC(=O)OC(N)C(=O)NCCO", "product": "CC(=O)O[C-](N)C(=O)NCCO", "deprotonation_enthalpy_kj_per_mol": 1525}
{"substituent": "hydroxy", "molecule": "CC(=O)OC(N)C(=O)NCO", "product": "CC(=O)O[C-](N)C(=O)NCO", "deprotonation_enthalpy_kj_per_mol": 1529}
{"substituent": "trifluoromethyl", "molecule": "CC(=O)OC(N)C(=O)NCC(F)(F)F", "product": "CC(=O)O[C-](N)C(=O)NCC(F)(F)F", "deprotonation_enthalpy_kj_per_mol": 1530}
{"substituent": "formyl", "molecule": "CC(=O)OC(N)C(=O)NCC=O", "product": "CC(=O)O[C-](N)C(=O)NCC=O", "deprotonation_enthalpy_kj_per_mol": 1541}
{"substituent": "methoxy", "molecule": "COCNC(=O)C(N)OC(C)=O", "product": "COCNC(=O)[C-](N)OC(C)=O", "deprotonation_enthalpy_kj_per_mol": 1549}
{"substituent": "cyclopropyl", "molecule": "CC(=O)OC(N)C(=O)NCC1CC1", "product": "CC(=O)O[C-](N)C(=O)NCC1CC1", "deprotonation_enthalpy_kj_per_mol": 1557}
{"substituent": "ethyl", "molecule": "CCCNC(=O)C(N)OC(C)=O", "product": "CCCNC(=O)[C-](N)OC(C)=O", "deprotonation_enthalpy_kj_per_mol": 1562}
{"substituent": "vinyl", "molecule": "C=CCNC(=O)C(N)OC(C)=O", "product": "C=CCNC(=O)[C-](N)OC(C)=O", "deprotonation_enthalpy_kj_per_mol": 1562}

Esterification with methanol with CO

{"substituent": "carboxy", "molecule": "CC(C)(C)N(C(=O)O)C(=O)O", "product": "COC(=O)N(C(=O)O)C(C)(C)C + O", "reaction_enthalpy_kj_per_mol": -21}
{"substituent": "trifluoromethoxy", "molecule": "CC(C)(C)N(OC(F)(F)F)C(=O)O", "product": "COC(=O)N(OC(F)(F)F)C(C)(C)C + O", "reaction_enthalpy_kj_per_mol": -21}
{"substituent": "4-fluorophenyl", "molecule": "CC(C)(C)N(C(=O)O)c1ccc(F)cc1", "product": "COC(=O)N(c1ccc(F)cc1)C(C)(C)C + O", "reaction_enthalpy_kj_per_mol": -18}
{"substituent": "H", "molecule": "CC(C)(C)NC(=O)O", "product": "COC(=O)NC(C)(C)C + O", "reaction_enthalpy_kj_per_mol": -17}
{"substituent": "vinyl", "molecule": "C=CN(C(=O)O)C(C)(C)C", "product": "C=CN(C(=O)OC)C(C)(C)C + O", "reaction_enthalpy_kj_per_mol": -17}
{"substituent": "ethyl", "molecule": "CCN(C(=O)O)C(C)(C)C", "product": "CCN(C(=O)OC)C(C)(C)C + O", "reaction_enthalpy_kj_per_mol": -16}